Proton affinities of CCc1cccc(N)n1 (calculated, isolated molecules, 298.15 K, ±0.5 kcal/mol)

{"ion_formed": "CCc1cccc(N)[nH+]1", "atom": "N", "proton_affinity_kcal_per_mol": 230.5}
{"ion_formed": "CCc1cccc([NH3+])n1", "atom": "N", "proton_affinity_kcal_per_mol": 210.8}